Reaction energies, calculated (gas phase, 298.15 K, ±0.02 eV)

reaction	ΔH (eV)
CC1CCN(O)C1 + chlorine, ClCl -> CC1CC(Cl)N(O)C1 + hydrogen chloride, Cl	-1.500
CC1CCN(O)C1 + chlorine, ClCl -> CC1(Cl)CCN(O)C1 + hydrogen chloride, Cl	-1.425